Calculated reaction enthalpies from bond strengths (isolated molecules, 298.15 K, bond dissociation enthalpies in kcal/mol, ±0.4 kcal/mol)

CN(C)CF + OO -> O + CN(C)C(O)F: ΔH -72.5 kcal/mol
  broken: H-C in CN(C)CF 98.3, O-O in OO 50.1
  formed: H-O in O 118.6, C-O in CN(C)C(O)F 102.3

NC(CCO)=NO + F -> NF + OCCC=NO: ΔH 66.8 kcal/mol
  broken: N-C in NC(CCO)=NO 104.1, F-H in F 136.3
  formed: N-F in NF 69.7, C-H in OCCC=NO 103.9